**Geometry and vibrations, computed (gas phase, Å, at the energy minimum)**

N#CCC/C(C#N)=N\O, C5H5N3O:

14
C5H5N3O
C 0.897 -0.648 -0.577
H -0.349 1.617 0.302
C -1.027 0.793 0.084
H 2.945 0.864 0.937
N -3.120 0.967 1.646
C 0.792 -1.350 -1.826
C -0.311 -0.548 0.306
N 0.618 -1.924 -2.816
N 2.047 -0.125 -0.342
O 2.038 0.556 0.862
C -2.200 0.907 0.949
H 0.005 -0.625 1.344
H -1.349 0.886 -0.953
H -0.987 -1.370 0.086

Harmonic vibrations (cm^-1): 43, 70, 124, 150, 196, 258, 317, 372, 425, 495, 498, 545, 574, 634, 770, 846, 960, 1004, 1040, 1049, 1186, 1268, 1305, 1330, 1390, 1417, 1484, 1496, 1664, 2284, 2302, 3070, 3087, 3120, 3147, 3829
Zero-point energy: 262 kJ/mol
Entropy at 298.15 K (vibrations below 60 cm^-1 counted as 60): 398.0 J/(mol K)
Rotational constants (GHz): 2.450, 0.973, 0.729

N#CCC/C(Cc1ccccc1)=N/O, C11H12N2O:

26
C11H12N2O
H -2.536 0.337 -2.796
C 1.264 -0.656 3.298
O 0.017 2.883 -1.140
C -2.438 -0.321 -1.935
H -0.493 -1.095 -2.455
C 1.259 0.094 0.604
H -0.881 -1.244 -0.758
H 1.705 -0.271 -1.454
C 1.696 -1.172 0.984
C 1.700 -1.547 2.325
C 1.229 0.503 -0.851
C -3.137 -1.575 -2.212
H 1.266 -0.945 4.339
H 2.039 -1.868 0.230
H 1.772 1.434 -0.997
H 0.484 1.309 3.676
H -0.562 3.624 -1.333
N -3.668 -2.578 -2.430
C -0.189 0.671 -1.324
C 0.824 0.611 2.924
N -0.798 1.784 -1.466
H 0.476 1.967 1.293
H 2.044 -2.532 2.607
H -2.925 0.178 -1.099
C -0.967 -0.576 -1.618
C 0.820 0.983 1.586

Harmonic vibrations (cm^-1): 19, 30, 61, 73, 111, 111, 207, 218, 249, 297, 374, 383, 394, 410, 420, 488, 492, 514, 627, 636, 653, 712, 757, 770, 835, 854, 863, 929, 938, 955, 991, 999, 1008, 1019, 1039, 1051, 1066, 1101, 1162, 1175, 1201, 1204, 1225, 1243, 1306, 1314, 1324, 1342, 1367, 1395, 1429, 1476, 1485, 1488, 1490, 1533, 1633, 1652, 1715, 2298, 3038, 3060, 3075, 3084, 3131, 3131, 3171, 3179, 3189, 3197, 3209, 3845
Zero-point energy: 553 kJ/mol
Entropy at 298.15 K (vibrations below 60 cm^-1 counted as 60): 484.7 J/(mol K)
Rotational constants (GHz): 0.910, 0.408, 0.321

N#CCC/C(Cc1ccccc1)=N\O, C11H12N2O:

26
C11H12N2O
H -0.152 -2.780 3.368
N 3.486 -2.120 -1.388
O 0.370 -2.310 2.715
C 2.493 -1.890 -0.842
C 1.527 -0.631 1.054
H 0.271 1.826 1.802
C -0.370 1.955 -2.157
N -0.332 -1.095 2.593
C -1.897 0.430 -0.408
H -3.076 -0.081 -2.123
C -0.803 1.146 0.082
H 0.228 2.548 -2.834
C 1.255 -1.571 -0.132
H 2.223 -1.113 1.738
H 0.799 2.475 -0.433
H -1.290 1.087 2.179
H 1.983 0.287 0.687
C -0.415 1.020 1.535
C -0.048 1.911 -0.804
H 0.563 -1.106 -0.834
C -2.225 0.476 -1.757
C -1.458 1.236 -2.636
C 0.257 -0.300 1.784
H 0.806 -2.495 0.226
H -2.485 -0.171 0.274
H -1.709 1.267 -3.687

Harmonic vibrations (cm^-1): 33, 38, 54, 68, 119, 137, 185, 246, 275, 317, 339, 373, 390, 412, 421, 481, 518, 555, 613, 630, 652, 715, 760, 787, 830, 863, 871, 923, 936, 958, 984, 991, 1009, 1019, 1038, 1044, 1050, 1101, 1169, 1178, 1199, 1203, 1226, 1268, 1305, 1318, 1328, 1339, 1364, 1384, 1412, 1480, 1482, 1489, 1493, 1532, 1633, 1652, 1707, 2297, 3048, 3065, 3075, 3114, 3116, 3134, 3171, 3173, 3189, 3199, 3210, 3845
Zero-point energy: 553 kJ/mol
Entropy at 298.15 K (vibrations below 60 cm^-1 counted as 60): 480.8 J/(mol K)
Rotational constants (GHz): 0.839, 0.525, 0.385